Calculated enthalpies of isomers (isolated molecules, 298.15 K, ±1.1 kJ/mol)

C12H15NO2:

{"isomer": "COC(=O)C/C=C\\c1cccc(CN)c1", "enthalpy_above_the_lowest_of_these_kj_per_mol": 0.0}
{"isomer": "COC(=O)C/C=C/c1cccc(CN)c1", "enthalpy_above_the_lowest_of_these_kj_per_mol": 0.0}

C11H18F3NO:

{"isomer": "N[C@H]1C[C@@H]2CC[C@@H](OC(F)(F)F)CC[C@@H]2C1", "enthalpy_above_the_lowest_of_these_kj_per_mol": 0.0}
{"isomer": "N[C@@H]1C[C@H]2CC[C@H](OC(F)(F)F)CC[C@@H]2C1", "enthalpy_above_the_lowest_of_these_kj_per_mol": 7.5}
{"isomer": "N[C@@H]1C[C@H]2CC[C@@H](OC(F)(F)F)CC[C@@H]2C1", "enthalpy_above_the_lowest_of_these_kj_per_mol": 7.9}
{"isomer": "N[C@H]1C[C@@H]2CC[C@H](OC(F)(F)F)CC[C@@H]2C1", "enthalpy_above_the_lowest_of_these_kj_per_mol": 9.4}

C17H28FN3O2Si:

{"isomer": "C[C@H]1CC[C@H](F)[C@@H](C(=O)N[C@H]2CCc3onnc3C2)[C@@H]1[Si](C)(C)C", "enthalpy_above_the_lowest_of_these_kj_per_mol": 0.0}
{"isomer": "C[C@H]1CC[C@H](F)[C@H](C(=O)N[C@H]2CCc3onnc3C2)[C@H]1[Si](C)(C)C", "enthalpy_above_the_lowest_of_these_kj_per_mol": 3.5}
{"isomer": "C[C@H]1CC[C@H](F)[C@@H](C(=O)N[C@H]2CCc3onnc3C2)[C@H]1[Si](C)(C)C", "enthalpy_above_the_lowest_of_these_kj_per_mol": 12.3}
{"isomer": "C[C@H]1CC[C@H](F)[C@@H](C(=O)N[C@@H]2CCc3onnc3C2)[C@H]1[Si](C)(C)C", "enthalpy_above_the_lowest_of_these_kj_per_mol": 16.8}